Computed bond dissociation enthalpies (isolated molecules, 298.15 K, some bonds left out, from a machine-learned potential, ±2 kJ/mol)

COC(=O)C(N)NC(=O)c1ccccc1

bond,radicals formed,bond dissociation enthalpy (kJ/mol)
C-H,COC(=O)C(N)NC(=O)c1cc[c]cc1 + hydrogen atom ([H]),472
C-H,COC(=O)C(N)NC(=O)c1c[c]ccc1 + hydrogen atom ([H]),472
C-H,COC(=O)C(N)NC(=O)c1[c]cccc1 + hydrogen atom ([H]),465
N-H,COC(=O)C(N)[N]C(=O)c1ccccc1 + hydrogen atom ([H]),450
N-H,COC(=O)C([NH])NC(=O)c1ccccc1 + hydrogen atom ([H]),431
C-C,COC(=O)C(N)N[C]=O + phenyl radical ([c]1ccccc1),427
C-O,methoxy radical (C[O]) + NC([C]=O)NC(=O)c1ccccc1,426
C-N,COC(=O)C([NH])N + O=[C]c1ccccc1,411
C-C,CO[C]=O + N[CH]NC(=O)c1ccccc1,360
C-N,COC(=O)[CH]N + [NH]C(=O)c1ccccc1,326
C-H,COC(=O)[C](N)NC(=O)c1ccccc1 + hydrogen atom ([H]),314
C-N,COC(=O)[CH]NC(=O)c1ccccc1 + amino radical ([NH2]),302

CC(=O)Oc1cnccc1C(C)(C)C

bond,radicals formed,bond dissociation enthalpy (kJ/mol)
C-H,CC(=O)Oc1cnc[c]c1C(C)(C)C + hydrogen atom ([H]),466
C-H,CC(=O)Oc1cn[c]cc1C(C)(C)C + hydrogen atom ([H]),452
C-H,CC(=O)Oc1[c]nccc1C(C)(C)C + hydrogen atom ([H]),451
C-H,[CH2]C(C)(C)c1ccncc1OC(C)=O + hydrogen atom ([H]),429
C-H,[CH2]C(=O)Oc1cnccc1C(C)(C)C + hydrogen atom ([H]),413
C-C,CC(=O)Oc1[c]ccnc1 + tert-butyl radical (C[C](C)C),412
C-O,CC([O])=O + CC(C)(C)c1[c]cncc1,407
C-C,methyl radical ([CH3]) + CC(C)(C)c1ccncc1O[C]=O,392
C-C,C[C](C)c1ccncc1OC(C)=O + methyl radical ([CH3]),320
C-O,acetyl radical (C[C]=O) + CC(C)(C)c1ccncc1[O],310

NC(=S)CC=O

bond,radicals formed,bond dissociation enthalpy (kJ/mol)
C-N,amino radical ([NH2]) + O=CC[C]=S,418
N-H,[NH]C(=S)CC=O + hydrogen atom ([H]),408
C-H,NC(=S)C[C]=O + hydrogen atom ([H]),377
C-H,NC(=S)[CH]C=O + hydrogen atom ([H]),348
C-C,N[C]=S + [CH2]C=O,327
C-C,[CH2]C(N)=S + formyl radical ([CH]=O),310